# Effects of one substituent, calculated (gas phase, 298.15 K, from a machine-learned potential, ±0.02 eV)

## Bond dissociation enthalpy

substituent,molecule,product,bond dissociation enthalpy (eV)
isopropenyl,C=C(C)COC(=O)OCCC,C=C(C)[CH]OC(=O)OCCC + [H],3.692
4-pyridyl,CCCOC(=O)OCc1ccncc1,CCCOC(=O)O[CH]c1ccncc1 + [H],3.734
propynyl,CC#CCOC(=O)OCCC,CC#C[CH]OC(=O)OCCC + [H],3.792
acetyl,CCCOC(=O)OCC(C)=O,CCCOC(=O)O[CH]C(C)=O + [H],3.896
ethyl,CCCOC(=O)OCCC,CC[CH]OC(=O)OCCC + [H],4.271
acetamido,CCCOC(=O)OCNC(C)=O,CCCOC(=O)O[CH]NC(C)=O + [H],4.314
H,CCCOC(=O)OC,[CH2]OC(=O)OCCC + [H],4.325

substituent,molecule,product,bond dissociation enthalpy (eV)
carbamoyl,NC(=O)c1ccc2ccc([N+](=O)[O-])nc2c1,NC(=O)c1[c]c2nc([N+](=O)[O-])ccc2cc1 + [H],4.927
tert-butyl,CC(C)(C)c1ccc2ccc([N+](=O)[O-])nc2c1,CC(C)(C)c1[c]c2nc([N+](=O)[O-])ccc2cc1 + [H],4.955
acetyl,CC(=O)c1ccc2ccc([N+](=O)[O-])nc2c1,CC(=O)c1[c]c2nc([N+](=O)[O-])ccc2cc1 + [H],4.973
dimethylamino,CN(C)c1ccc2ccc([N+](=O)[O-])nc2c1,CN(C)c1[c]c2nc([N+](=O)[O-])ccc2cc1 + [H],4.973
methylthio,CSc1ccc2ccc([N+](=O)[O-])nc2c1,CSc1[c]c2nc([N+](=O)[O-])ccc2cc1 + [H],4.994
ethyl,CCc1ccc2ccc([N+](=O)[O-])nc2c1,CCc1[c]c2nc([N+](=O)[O-])ccc2cc1 + [H],5.007
aminomethyl,NCc1ccc2ccc([N+](=O)[O-])nc2c1,NCc1[c]c2nc([N+](=O)[O-])ccc2cc1 + [H],5.008
methyl,Cc1ccc2ccc([N+](=O)[O-])nc2c1,Cc1[c]c2nc([N+](=O)[O-])ccc2cc1 + [H],5.009
hydroxymethyl,O=[N+]([O-])c1ccc2ccc(CO)cc2n1,O=[N+]([O-])c1ccc2ccc(CO)[c]c2n1 + [H],5.011
H,O=[N+]([O-])c1ccc2ccccc2n1,O=[N+]([O-])c1ccc2ccc[c]c2n1 + [H],5.012
vinyl,C=Cc1ccc2ccc([N+](=O)[O-])nc2c1,C=Cc1[c]c2nc([N+](=O)[O-])ccc2cc1 + [H],5.026
methoxy,COc1ccc2ccc([N+](=O)[O-])nc2c1,COc1[c]c2nc([N+](=O)[O-])ccc2cc1 + [H],5.026
hydroxy,O=[N+]([O-])c1ccc2ccc(O)cc2n1,O=[N+]([O-])c1ccc2ccc(O)[c]c2n1 + [H],5.053
acetoxy,CC(=O)Oc1ccc2ccc([N+](=O)[O-])nc2c1,CC(=O)Oc1[c]c2nc([N+](=O)[O-])ccc2cc1 + [H],5.056
carboxy,O=C(O)c1ccc2ccc([N+](=O)[O-])nc2c1,O=C(O)c1[c]c2nc([N+](=O)[O-])ccc2cc1 + [H],5.062
bromo,O=[N+]([O-])c1ccc2ccc(Br)cc2n1,O=[N+]([O-])c1ccc2ccc(Br)[c]c2n1 + [H],5.065
ethynyl,C#Cc1ccc2ccc([N+](=O)[O-])nc2c1,C#Cc1[c]c2nc([N+](=O)[O-])ccc2cc1 + [H],5.069
trifluoromethyl,O=[N+]([O-])c1ccc2ccc(C(F)(F)F)cc2n1,O=[N+]([O-])c1ccc2ccc(C(F)(F)F)[c]c2n1 + [H],5.083
fluoro,O=[N+]([O-])c1ccc2ccc(F)cc2n1,O=[N+]([O-])c1ccc2ccc(F)[c]c2n1 + [H],5.135
nitro,O=[N+]([O-])c1ccc2ccc([N+](=O)[O-])nc2c1,O=[N+]([O-])c1[c]c2nc([N+](=O)[O-])ccc2cc1 + [H],5.141

## Deprotonation enthalpy

substituent,molecule,product,deprotonation enthalpy (eV)
carboxy,CC(=O)OCOC(=O)NCC(=O)O,CC(=O)OCOC(=O)[N-]CC(=O)O,14.614
methylsulfonyl,CC(=O)OCOC(=O)NCS(C)(=O)=O,CC(=O)OCOC(=O)[N-]CS(C)(=O)=O,14.655
cyano,CC(=O)OCOC(=O)NCC#N,CC(=O)OCOC(=O)[N-]CC#N,14.687
chloro,CC(=O)OCOC(=O)NCCl,CC(=O)OCOC(=O)[N-]CCl,14.852
trifluoromethyl,CC(=O)OCOC(=O)NCC(F)(F)F,CC(=O)OCOC(=O)[N-]CC(F)(F)F,14.855
formyl,CC(=O)OCOC(=O)NCC=O,CC(=O)OCOC(=O)[N-]CC=O,14.942
mercapto,CC(=O)OCOC(=O)NCS,CC(=O)OCOC(=O)[N-]CS,14.998
acetoxy,CC(=O)OCNC(=O)OCOC(C)=O,CC(=O)OC[N-]C(=O)OCOC(C)=O,15.046
methylthio,CSCNC(=O)OCOC(C)=O,CSC[N-]C(=O)OCOC(C)=O,15.060
fluoro,CC(=O)OCOC(=O)NCF,CC(=O)OCOC(=O)[N-]CF,15.062
hydroxy,CC(=O)OCOC(=O)NCO,CC(=O)OCOC(=O)[N-]CO,15.089
ethynyl,C#CCNC(=O)OCOC(C)=O,C#CC[N-]C(=O)OCOC(C)=O,15.100
methoxycarbonyl,COC(=O)CNC(=O)OCOC(C)=O,COC(=O)C[N-]C(=O)OCOC(C)=O,15.168
aminomethyl,CC(=O)OCOC(=O)NCCN,CC(=O)OCOC(=O)[N-]CCN,15.212
amino,CC(=O)OCOC(=O)NCN,CC(=O)OCOC(=O)[N-]CN,15.223
dimethylamino,CC(=O)OCOC(=O)NCN(C)C,CC(=O)OCOC(=O)[N-]CN(C)C,15.236
benzyl,CC(=O)OCOC(=O)NCCc1ccccc1,CC(=O)OCOC(=O)[N-]CCc1ccccc1,15.251
ethyl,CCCNC(=O)OCOC(C)=O,CCC[N-]C(=O)OCOC(C)=O,15.315
methyl,CCNC(=O)OCOC(C)=O,CC[N-]C(=O)OCOC(C)=O,15.324
H,CNC(=O)OCOC(C)=O,C[N-]C(=O)OCOC(C)=O,15.374